Conformers of C=C/C=C(/SC)C(=O)C(=O)O, computed (gas phase, atoms numbered as in the SMILES, hydrogens last, from a machine-learned potential, ±0.4 kJ/mol)

conformer	shape	relative energy (kJ/mol)
1	C1-C2-C3-C4 -178°; C3-C4-S5-C6 -78°; C3-C4-C7-O8 -52°; C4-C7-C9-O10 -16°; C7-C9-O11-H19 2°; hydrogen bond O11-H···O8 2.02 Å	0.00
2	C1-C2-C3-C4 -179°; C3-C4-S5-C6 121°; C3-C4-C7-O8 -33°; C4-C7-C9-O10 103°; C7-C9-O11-H19 -178°	2.34
3	C1-C2-C3-C4 180°; C3-C4-S5-C6 87°; C3-C4-C7-O8 17°; C4-C7-C9-O10 69°; C7-C9-O11-H19 -176°	3.47
4	C1-C2-C3-C4 179°; C3-C4-S5-C6 -119°; C3-C4-C7-O8 91°; C4-C7-C9-O10 9°; C7-C9-O11-H19 0°; hydrogen bond O11-H···O8 2.02 Å	4.05
5	C1-C2-C3-C4 179°; C3-C4-S5-C6 -120°; C3-C4-C7-O8 39°; C4-C7-C9-O10 71°; C7-C9-O11-H19 -176°	4.59